Isomers, calculated (isolated molecules, 298.15 K, from a machine-learned potential, ±0.2 kcal/mol):

**C4H7F3N2**

isomer: enthalpy above the lowest of these (kcal/mol)
- NC[C@@H]1N[C@@H]1C(F)(F)F: 2.8
- NC[C@@H]1N[C@H]1C(F)(F)F: 0.0

**C9H14O2**

- OC/C=C/C=C\C=C/CCO: 1.7
- OC/C=C/C=C\C=C\CCO: 1.1
- OC/C=C/C=C/C=C/CCO: 0.6
- OC/C=C/C=C/C=C\CCO: 0.0

**C12H12F3NO**

- Nc1ccc([C@@H]2CC[C@H](C(F)(F)F)C2=O)cc1: 0.0
- Nc1ccc([C@@H]2CC[C@@H](C(F)(F)F)C2=O)cc1: 0.0

**C7H9ClF2N6O4S**

- NS(=O)(=O)[C@@H]1N[C@@H](/N=N/c2cnn(C(F)F)c2Cl)[C@@H](O)O1: 0.7
- NS(=O)(=O)[C@@H]1N[C@H](/N=N/c2cnn(C(F)F)c2Cl)[C@@H](O)O1: 0.5
- NS(=O)(=O)[C@@H]1N[C@@H](/N=N/c2cnn(C(F)F)c2Cl)[C@H](O)O1: 0.0